# Heats of reaction, computed (gas phase, 298.15 K, ±0.017 to 0.05 eV)

reaction	type	ΔH (eV)	Gibbs energy of reaction (eV)
COC(=O)c1cccc2cc(N)[nH]c12 + water, O → methanol, CO + Nc1cc2cccc(C(=O)O)c2[nH]1	hydrolysis of the C(=O)-O bond	0.207	0.157
COC(=O)c1cccc2cc(N)[nH]c12 + nitric acid, O[N+](=O)[O-] → COC(=O)c1c([N+](=O)[O-])ccc2cc(N)[nH]c12 + water, O	nitration of the aromatic ring with nitric acid	-1.058	-0.998
COC(=O)c1cccc2cc(N)[nH]c12 + chlorine, ClCl → COC(=O)c1cccc2c(Cl)c(N)[nH]c12 + hydrogen chloride, Cl	chlorination of the aromatic ring	-1.238	-1.217
COC(=O)c1cccc2cc(N)[nH]c12 + nitric acid, O[N+](=O)[O-] → COC(=O)c1ccc([N+](=O)[O-])c2cc(N)[nH]c12 + water, O	nitration of the aromatic ring with nitric acid	-1.373	-1.305
COC(=O)c1cccc2cc(N)[nH]c12 + chlorine, ClCl → COC(=O)c1cc(Cl)cc2cc(N)[nH]c12 + hydrogen chloride, Cl	chlorination of the aromatic ring	-1.266	-1.246
COC(=O)c1cccc2cc(N)[nH]c12 + methane, C → methyl formate, COC=O + Cc1cccc2cc(N)[nH]c12	exchange of groups with methane	0.625	0.504
COC(=O)c1cccc2cc(N)[nH]c12 + chlorine, ClCl → Nc1cc2cccc(C(=O)OCCl)c2[nH]1 + hydrogen chloride, Cl	chlorination of a saturated carbon	-1.161	-1.135
COCC(=O)C1CC1 + water, O → COCC(O)(O)C1CC1	hydration of the carbonyl group	-0.241	0.279
COCC(=O)C1CC1 + hydrogen, [H][H] → CCCC(=O)COC	opening of the three-membered ring with hydrogen	-1.476	-1.167
COCC(=O)C1CC1 + methylamine, CN → CN=C(COC)C1CC1 + water, O	imine formation with methylamine	0.075	0.147
COCC(=O)C1CC1 + chlorine, ClCl → COCC(=O)C1(Cl)CC1 + hydrogen chloride, Cl	chlorination of a saturated carbon	-1.161	-1.114
COCC(=O)C1CC1 + methanol, CO → COCC(O)(OC)C1CC1	addition of methanol to the carbonyl group	-0.392	0.199
COCC(=O)C1CC1 + hydrogen, [H][H] → COCC(O)C1CC1	hydrogenation of the C=O bond	-0.631	-0.241
COCC(=O)C1CC1 + hydrogen, [H][H] → COCC(=O)C(C)C	opening of the three-membered ring with hydrogen	-1.512	-1.179
COCC(=O)C1CC1 + hydroxylamine, NO → COCC(=NO)C1CC1 + water, O	oxime formation	-0.379	-0.308
C=COCF + hydrogen bromide, Br → FCOCCBr	addition of hydrogen bromide to the C=C bond	-0.621	-0.195
C=COCF + hydrogen bromide, Br → CC(Br)OCF	addition of hydrogen bromide to the C=C bond	-0.861	-0.414
C=COCF + hydrogen, [H][H] → CCOCF	hydrogenation of the C=C bond	-1.272	-0.926
C=COCF + bromine, BrBr → FCOC(Br)CBr	addition of bromine to the C=C bond	-1.205	-0.740
C=COCF + hydrogen chloride, Cl → FCOCCCl	addition of hydrogen chloride to the C=C bond	-0.522	-0.098
C=COCF + hydrogen chloride, Cl → CC(Cl)OCF	addition of hydrogen chloride to the C=C bond	-0.802	-0.360
C=COCF + 1,3-butadiene, C=CC=C → FCOC1CC=CCC1	Diels-Alder reaction with 1,3-butadiene	-1.723	-1.110
C=COCF + water, O → CC(O)OCF	addition of water to the C=C bond	-0.802	-0.334
C=CC(S)NC(=O)c1ccccc1 + hydrogen chloride, Cl → O=C(NC(S)CCCl)c1ccccc1	addition of hydrogen chloride to the C=C bond	-0.682	-0.192
C=CC(S)NC(=O)c1ccccc1 + chlorine, ClCl → C=CC(S)NC(=O)c1ccccc1Cl + hydrogen chloride, Cl	chlorination of the aromatic ring	-1.155	-1.117
C=CC(S)NC(=O)c1ccccc1 + nitric acid, O[N+](=O)[O-] → C=CC(S)NC(=O)c1ccc([N+](=O)[O-])cc1 + water, O	nitration of the aromatic ring with nitric acid	-1.264	-1.202
C=CC(S)NC(=O)c1ccccc1 + chlorine, ClCl → C=CC(S)(Cl)NC(=O)c1ccccc1 + hydrogen chloride, Cl	chlorination of a saturated carbon	-1.066	-1.020
C=CC(S)NC(=O)c1ccccc1 + water, O → C=CC(N)S + benzoic acid, O=C(O)c1ccccc1	hydrolysis of the C(=O)-N bond	0.198	0.117
C=CC(S)NC(=O)c1ccccc1 + methane, C → C=CC(S)NC=O + toluene, Cc1ccccc1	exchange of groups with methane	0.405	0.260
C=CC(S)NC(=O)c1ccccc1 + 1,3-butadiene, C=CC=C → O=C(NC(S)C1CC=CCC1)c1ccccc1	Diels-Alder reaction with 1,3-butadiene	-1.730	-1.083
C=CC(S)NC(=O)c1ccccc1 + hydrogen, [H][H] → CCC(S)NC(=O)c1ccccc1	hydrogenation of the C=C bond	-1.372	-1.001
COCCC(=N)O + methane, C → CCCOC + N=CO	exchange of groups with methane	0.361	0.272
COCCC(=N)O + chlorine, ClCl → COC(Cl)CC(=N)O + hydrogen chloride, Cl	chlorination of a saturated carbon	-1.452	-1.427
COCCC(=N)O + methane, C → CCC(=N)O + dimethyl ether, COC	exchange of groups with methane	0.260	0.180
COCCC(=N)O + hydrogen, [H][H] → COCCC(N)O	hydrogenation of the C=N bond	-0.617	-0.238
COCCC(=N)O + chlorine, ClCl → N=C(O)CCOCCl + hydrogen chloride, Cl	chlorination of a saturated carbon	-1.374	-1.346
CC1(C(N)=O)CCCC(O)(S(=O)(=O)CS(N)(=O)=O)OC1Br + methane, C → CC1(C)CCCC(O)(S(=O)(=O)CS(N)(=O)=O)OC1Br + formamide, NC=O	exchange of groups with methane	0.225	0.110
CC1(C(N)=O)CCCC(O)(S(=O)(=O)CS(N)(=O)=O)OC1Br → CC1(C(N)=O)CCC=C(S(=O)(=O)CS(N)(=O)=O)OC1Br + water, O	loss of water	0.877	0.340
CC1(C(N)=O)CCCC(O)(S(=O)(=O)CS(N)(=O)=O)OC1Br + water, O → CC1(C(=O)O)CCCC(O)(S(=O)(=O)CS(N)(=O)=O)OC1Br + ammonia, N	hydrolysis of the C(=O)-N bond	0.110	0.131
CC1(C(N)=O)CCCC(O)(S(=O)(=O)CS(N)(=O)=O)OC1Br + ammonia, N → CC1(C(N)=O)CCCC(O)(S(=O)(=O)CS(N)(=O)=O)OC1N + hydrogen bromide, Br	exchange of bromine for amino	-0.008	-0.038
CC1(C(N)=O)CCCC(O)(S(=O)(=O)CS(N)(=O)=O)OC1Br + chlorine, ClCl → CC1(C(N)=O)CCC(Cl)C(O)(S(=O)(=O)CS(N)(=O)=O)OC1Br + hydrogen chloride, Cl	chlorination of a saturated carbon	-0.736	-0.764
CC1(C(N)=O)CCCC(O)(S(=O)(=O)CS(N)(=O)=O)OC1Br + hydrogen chloride, Cl → CC1(C(N)=O)CCCC(O)(S(=O)(=O)CS(N)(=O)=O)OC1Cl + hydrogen bromide, Br	exchange of bromine for chlorine	0.086	0.062
CC1(C(N)=O)CCCC(O)(S(=O)(=O)CS(N)(=O)=O)OC1Br + chlorine, ClCl → CC1(C(N)=O)CCCC(O)(S(=O)(=O)CS(N)(=O)=O)OC1(Cl)Br + hydrogen chloride, Cl	chlorination of a saturated carbon	-0.824	-0.771
N#Cc1csc(C#N)n1 + water, O → N#Cc1csc(C(N)=O)n1	addition of water to the C≡N bond	-1.207	-0.717
N#Cc1csc(C#N)n1 + chlorine, ClCl → N#Cc1nc(C#N)c(Cl)s1 + hydrogen chloride, Cl	chlorination of the aromatic ring	-0.981	-0.965
N#Cc1csc(C#N)n1 + nitric acid, O[N+](=O)[O-] → N#Cc1nc(C#N)c([N+](=O)[O-])s1 + water, O	nitration of the aromatic ring with nitric acid	-0.704	-0.652
N#Cc1csc(C#N)n1 + water, O → N#Cc1nc(C(N)=O)cs1	addition of water to the C≡N bond	-1.117	-0.627
N#Cc1csc(C#N)n1 + methane, C → hydrogen cyanide, C#N + Cc1nc(C#N)cs1	exchange of groups with methane	-0.060	-0.106
N#Cc1csc(C#N)n1 + methane, C → hydrogen cyanide, C#N + Cc1csc(C#N)n1	exchange of groups with methane	0.058	0.030
C=CCOc1cccc(C(C)=O)c1 + water, O → CC(=O)c1cccc(OCCCO)c1	addition of water to the C=C bond	-0.467	0.036
C=CCOc1cccc(C(C)=O)c1 + methylamine, CN → C=CCOc1cccc(C(C)=NC)c1 + water, O	imine formation with methylamine	0.016	0.069
C=CCOc1cccc(C(C)=O)c1 + chlorine, ClCl → C=CCOc1cc(Cl)cc(C(C)=O)c1 + hydrogen chloride, Cl	chlorination of the aromatic ring	-1.251	-1.237
C=CCOc1cccc(C(C)=O)c1 + hydroxylamine, NO → C=CCOc1cccc(C(C)=NO)c1 + water, O	oxime formation	-0.413	-0.370
C=CCOc1cccc(C(C)=O)c1 + water, O → CC(=O)c1cccc(OCC(C)O)c1	addition of water to the C=C bond	-0.643	-0.152
C=CCOc1cccc(C(C)=O)c1 + chlorine, ClCl → C=CC(Cl)Oc1cccc(C(C)=O)c1 + hydrogen chloride, Cl	chlorination of a saturated carbon	-1.346	-1.313
C=CCOc1cccc(C(C)=O)c1 + hydrogen chloride, Cl → CC(=O)c1cccc(OCC(C)Cl)c1	addition of hydrogen chloride to the C=C bond	-0.789	-0.319
C=CCOc1cccc(C(C)=O)c1 + hydrogen bromide, Br → CC(=O)c1cccc(OCC(C)Br)c1	addition of hydrogen bromide to the C=C bond	-0.849	-0.358